## Calculated binding of pairs of molecules (isolated molecules, best geometry found, against the relaxed molecules far apart, ±0.1 kcal/mol)

pair: energy gained on contact (kcal/mol); closest contact
- O=C=NCO with c1cnc[nH]1: 13.8; H···N 1.84 Å
- C[NH3+] with C1CCCC1: 8.8; H···H 1.97 Å
- FC/C=C/Br with CC(=O)O: 7.3; F···H 1.84 Å
- O=[N+]([O-])[C@@H]1C=N1 with CC: 2.5; O···H 2.69 Å
- S with C[N+](=O)[O-]: 3.8; H···O 2.69 Å
- COCB(O)O with Cc1ccccc1: 1.1; H···C 2.39 Å
- c1cnc[nH]1 with CC(=O)O: 13.5; N···H 1.74 Å
- C[C@@H](N)CCl with COC=O: 4.9; H···O 2.41 Å
- C1=CCCCC1 with Clc1ccccc1: 2.8; H···H 2.86 Å
- C=CC=C with CC(=O)O: 4.6; C···H 2.32 Å
- [Cl-] with CN(C)C: 7.9; Cl···H 2.78 Å
- N#CC1CCC1 with N: 3.6; N···H 2.38 Å

17
O=C=NCO and c1cnc[nH]1, energy gained on contact 13.8 kcal/mol
O -3.0937 -0.2164 -0.0062
C -2.5444 0.4040 -0.8391
N -2.0616 1.1154 -1.6777
C -0.8210 0.9930 -2.4439
O -0.2603 -0.2682 -2.3897
H -0.1478 1.7623 -2.0614
H -1.0664 1.2125 -3.4785
H 0.1328 -0.3780 -1.4995
C 1.9528 -0.4177 2.1097
C 1.9578 -0.2241 0.7597
N 0.6895 -0.4008 0.2510
C -0.0695 -0.6986 1.2824
N 0.6502 -0.7196 2.4278
H 2.7290 -0.3724 2.8495
H 2.7883 0.0260 0.1251
H -1.1272 -0.8961 1.2485
H 0.2915 -0.9211 3.3424

23
C[NH3+] and C1CCCC1, energy gained on contact 8.8 kcal/mol
C -0.4877 0.0172 3.1303
N -1.5349 -0.2728 2.1016
H -0.9684 0.4390 4.0051
H 0.2162 0.7221 2.7035
H 0.0107 -0.9122 3.3798
H -2.2222 -0.9392 2.4485
H -1.1106 -0.6555 1.2494
H -2.0289 0.5753 1.8288
C -0.3100 0.6991 -0.6408
C 0.3740 1.2244 -1.9165
C 1.5676 0.2936 -2.1057
C 0.9836 -1.0733 -1.7655
C 0.1091 -0.7954 -0.5293
H -1.3927 0.8301 -0.6979
H 0.0505 1.2685 0.2209
H 0.6456 2.2742 -1.8366
H -0.3039 1.1213 -2.7639
H 1.9853 0.3375 -3.1085
H 2.3623 0.5492 -1.4014
H 1.7320 -1.8394 -1.5786
H 0.3544 -1.4152 -2.5876
H 0.7118 -0.9670 0.3696
H -0.7439 -1.4816 -0.5051

17
FC/C=C/Br and CC(=O)O, energy gained on contact 7.3 kcal/mol
F 1.5732 1.0643 0.5161
C 1.3188 1.2283 -0.8625
C -0.0666 1.7302 -1.0569
C -0.2824 2.9562 -1.5193
Br -2.0028 3.6431 -1.8262
H 1.4505 0.2497 -1.3154
H 2.0627 1.9305 -1.2312
H -0.8785 1.0551 -0.8251
H 0.5062 3.6525 -1.7622
C -0.9704 -2.9870 1.4078
C -0.2555 -1.7853 0.8720
O -0.3039 -1.4028 -0.2734
O 0.4453 -1.1525 1.8205
H -1.3459 -3.5840 0.5850
H -0.3056 -3.5710 2.0384
H -1.8030 -2.6524 2.0244
H 0.8579 -0.3749 1.4078